**Electron affinities of radicals (computed, isolated molecules, 298.15 K, ±2 kJ/mol)**

| radical | anion | electron affinity (kJ/mol) |
| --- | --- | --- |
| C=C[N]C(C)=O | C=C[N-]C(C)=O | 236.4 |
| [CH2]C(=O)NC=C | C=CNC([CH2-])=O | 180.9 |
| [O]C(=O)CC1CCC([N+](=O)[O-])C1=O | O=C([O-])CC1CCC([N+](=O)[O-])C1=O | 406.2 |
| O=C(O)[CH]C1CCC([N+](=O)[O-])C1=O | O=C(O)[CH-]C1CCC([N+](=O)[O-])C1=O | 246.3 |
| O=C(O)C[C]1CCC([N+](=O)[O-])C1=O | O=C(O)C[C-]1CCC([N+](=O)[O-])C1=O | 307.0 |
| CC([NH])(C#N)C1CO1 | CC([NH-])(C#N)C1CO1 | 184.0 |
| [CH2]C(=O)CCC(N)(C#N)C(F)(F)F | [CH2-]C(=O)CCC(N)(C#N)C(F)(F)F | 247.6 |
| CC(=O)[CH]CC(N)(C#N)C(F)(F)F | CC(=O)[CH-]CC(N)(C#N)C(F)(F)F | 251.7 |
| CC(=O)CCC([NH])(C#N)C(F)(F)F | CC(=O)CCC([NH-])(C#N)C(F)(F)F | 238.5 |
| CC(C)C1[CH]C(=O)N(C(F)(F)F)C1 | CC(C)C1[CH-]C(=O)N(C(F)(F)F)C1 | 208.2 |